Geometry and vibrations, calculated (gas phase, Å, at the energy minimum):

C=C[C@@H](CCl)S/C=C/c1ccco1, C10H11ClOS:

Frequencies (harmonic, cm-1): 26, 30, 44, 88, 90, 109, 131, 173, 225, 241, 278, 296, 342, 361, 451, 476, 604, 640, 672, 742, 746, 762, 801, 815, 839, 857, 871, 879, 899, 942, 948, 966, 971, 1011, 1032, 1087, 1104, 1137, 1182, 1186, 1214, 1248, 1269, 1296, 1303, 1312, 1322, 1350, 1426, 1462, 1492, 1523, 1592, 1672, 1689, 3078, 3088, 3145, 3153, 3156, 3173, 3182, 3241, 3258, 3270, 3293
Zero-point energy: 116.2 kcal/mol
Entropy at 298.15 K (vibrations below 60 cm^-1 counted as 60): 497.8 J/(mol K)
Rotational constants (GHz): 1.675, 0.218, 0.202

24
C10H11ClOS
H -3.81 1.35 1.49
C -0.03 0.60 -0.38
C -3.05 1.21 2.26
C 0.20 0.56 -1.70
H -2.80 2.18 2.70
C 1.64 -0.33 -3.62
C -0.72 0.39 2.70
C -1.82 0.53 1.70
H 0.72 -0.81 3.66
C 1.28 -0.17 -2.31
H 3.35 -1.53 -4.46
C 3.05 -1.46 -2.31
H 0.61 0.07 0.32
H -0.35 -1.66 2.41
O 2.14 -0.85 -1.50
C 2.79 -1.18 -3.61
H 1.14 0.09 -4.47
S -1.28 1.61 0.31
H -0.45 1.09 -2.38
H -0.44 1.30 3.23
C -0.08 -0.75 2.93
H -2.09 -0.44 1.29
H 3.80 -2.04 -1.82
Cl -3.79 0.23 3.55

C=C[C@@H](CCl)S/C=C\c1ccco1, C10H11ClOS:

Frequencies (harmonic, cm-1): 17, 34, 61, 64, 87, 98, 133, 203, 227, 241, 279, 298, 350, 464, 471, 583, 604, 638, 648, 696, 730, 750, 764, 807, 810, 837, 860, 879, 900, 940, 944, 960, 969, 1012, 1042, 1086, 1115, 1138, 1171, 1184, 1200, 1230, 1248, 1281, 1304, 1322, 1350, 1382, 1422, 1463, 1492, 1531, 1608, 1648, 1688, 3076, 3087, 3145, 3152, 3157, 3178, 3195, 3242, 3260, 3274, 3292
Zero-point energy: 116.3 kcal/mol
Entropy at 298.15 K (vibrations below 60 cm^-1 counted as 60): 497.3 J/(mol K)
Rotational constants (GHz): 1.711, 0.230, 0.208

24
C10H11ClOS
H 2.35 2.06 4.89
H -3.12 -2.02 -1.36
H 0.43 -0.34 -3.61
C 2.02 1.32 1.70
H -1.68 -0.49 0.46
H -1.15 0.29 2.64
H -4.01 -0.60 -2.13
H 2.26 1.23 0.66
C 0.31 -1.28 -3.09
C 2.14 1.78 3.87
H -1.88 0.43 -2.72
S 0.36 -0.05 -0.73
O 0.92 1.24 3.64
H 1.28 -1.67 -2.81
C -0.59 -1.12 -1.87
C 2.86 1.86 2.73
H 3.85 2.25 2.62
C -0.39 0.37 1.88
H -0.72 -2.09 -1.39
Cl -0.40 -2.44 -4.25
C -1.91 -0.52 -2.20
C -3.08 -1.07 -1.88
C -0.70 -0.09 0.65
C 0.85 0.95 2.30

C=C[C@@H](CF)S/C=C/CC#N, C8H10FNS:

Frequencies (harmonic, cm-1): 29, 41, 58, 99, 131, 148, 170, 203, 232, 253, 290, 359, 371, 386, 452, 552, 600, 630, 727, 763, 840, 916, 944, 964, 981, 985, 1000, 1020, 1026, 1038, 1097, 1171, 1236, 1240, 1258, 1291, 1321, 1326, 1337, 1357, 1430, 1462, 1475, 1517, 1670, 1683, 2300, 3048, 3053, 3064, 3085, 3112, 3149, 3156, 3171, 3176, 3246
Zero-point energy: 102.4 kcal/mol
Entropy at 298.15 K (vibrations below 60 cm^-1 counted as 60): 468.6 J/(mol K)
Rotational constants (GHz): 1.228, 0.577, 0.496

21
C8H10FNS
H 3.14 -0.61 -1.18
C -0.42 0.55 0.93
C -0.65 0.10 -2.22
C 2.09 -0.42 -1.39
C -0.05 -1.71 2.60
H 0.46 -0.09 0.79
H -0.18 -0.31 -3.12
H -1.01 -0.41 3.91
H -0.82 -0.70 -1.50
N 0.83 -2.41 2.33
H 2.29 1.65 -1.18
H -2.17 0.94 2.02
C -1.30 0.31 1.90
C -1.16 -0.81 2.90
C 1.62 0.82 -1.40
H -2.08 -1.40 2.93
F -1.89 0.60 -2.59
S -0.54 1.93 -0.14
C 0.20 1.21 -1.65
H 1.47 -1.28 -1.59
H 0.17 2.05 -2.35

C=C[C@@H](CF)S/C=C/Cc1ccccc1, C13H15FS:

Frequencies (harmonic, cm-1): 17, 28, 32, 47, 80, 102, 109, 143, 189, 208, 259, 268, 299, 311, 337, 393, 411, 451, 498, 505, 624, 629, 639, 711, 761, 769, 797, 822, 860, 878, 891, 936, 940, 952, 985, 987, 996, 998, 1005, 1010, 1020, 1050, 1069, 1099, 1126, 1162, 1171, 1198, 1199, 1221, 1231, 1250, 1274, 1318, 1322, 1334, 1346, 1361, 1362, 1420, 1463, 1485, 1488, 1520, 1534, 1633, 1654, 1667, 1688, 3024, 3056, 3061, 3075, 3119, 3144, 3152, 3156, 3168, 3170, 3171, 3186, 3195, 3207, 3240
Zero-point energy: 153.9 kcal/mol
Entropy at 298.15 K (vibrations below 60 cm^-1 counted as 60): 529.4 J/(mol K)
Rotational constants (GHz): 0.874, 0.286, 0.239

30
C13H15FS
C 2.02 3.53 -1.60
H 1.40 1.12 1.48
H 1.30 4.25 -2.00
C -1.75 -1.61 0.30
C -1.82 0.03 -1.61
H -2.74 -1.88 -1.57
C -2.53 -1.08 -0.87
H 2.68 3.19 -2.40
H 0.63 -3.92 1.05
H 0.01 -0.04 -0.55
H 0.40 -2.86 3.28
H -2.38 0.51 -2.40
C -0.84 -2.66 0.13
C 2.18 0.82 0.80
F 2.79 4.18 -0.65
C -0.57 0.43 -1.34
C 1.31 2.35 -0.96
C -0.19 -2.51 2.45
H 0.65 2.72 -0.17
H -1.21 -1.01 3.60
H -3.50 -0.70 -0.53
C -0.07 -3.11 1.20
C -1.87 -1.03 1.56
C -1.10 -1.47 2.63
H 3.05 1.02 -1.10
C 2.27 1.34 -0.42
H 2.88 0.07 1.14
H -2.57 -0.21 1.70
H -0.73 -3.11 -0.84
S 0.27 1.63 -2.29

C=C[C@@H](CF)S/C=C/N, C6H10FNS:

Frequencies (harmonic, cm-1): 39, 49, 81, 122, 157, 209, 245, 267, 290, 324, 396, 425, 447, 496, 557, 636, 793, 807, 856, 883, 937, 981, 1000, 1019, 1050, 1087, 1120, 1176, 1215, 1227, 1266, 1318, 1321, 1333, 1335, 1410, 1464, 1514, 1645, 1690, 1691, 3058, 3068, 3124, 3145, 3149, 3159, 3187, 3239, 3584, 3696
Zero-point energy: 96.2 kcal/mol
Entropy at 298.15 K (vibrations below 60 cm^-1 counted as 60): 433.5 J/(mol K)
Rotational constants (GHz): 1.839, 0.752, 0.696

19
C6H10FNS
H 1.15 -0.20 4.02
C 0.04 0.20 -1.48
H -0.88 2.09 -1.96
C 0.67 1.12 1.09
C -0.30 -1.15 -0.94
H -1.61 1.25 -0.56
H -0.70 -1.17 0.07
H 0.09 1.05 3.66
C 1.03 0.24 2.04
H -0.40 -3.24 -1.19
N 0.54 0.21 3.33
H 0.25 -2.28 -2.63
C -0.14 -2.29 -1.62
H 1.72 -0.55 1.79
S 1.36 1.02 -0.52
C -1.16 1.12 -1.55
H -0.01 1.94 1.32
H 0.47 0.10 -2.48
F -2.13 0.57 -2.38

C=C[C@@H](CF)S/C=C\N, C6H10FNS:

Frequencies (harmonic, cm-1): 53, 69, 87, 135, 167, 191, 237, 282, 331, 361, 388, 458, 552, 597, 612, 708, 726, 755, 798, 880, 944, 966, 977, 1021, 1043, 1089, 1100, 1157, 1180, 1216, 1285, 1304, 1314, 1324, 1383, 1411, 1464, 1515, 1622, 1686, 1691, 3052, 3063, 3122, 3145, 3173, 3174, 3202, 3240, 3555, 3702
Zero-point energy: 96.5 kcal/mol
Entropy at 298.15 K (vibrations below 60 cm^-1 counted as 60): 424.9 J/(mol K)
Rotational constants (GHz): 2.269, 0.938, 0.747

19
C6H10FNS
C 0.61 1.00 -0.67
H 2.42 -2.78 0.34
S -0.73 -0.88 0.89
H -1.01 -0.16 -1.38
C -2.91 1.54 -0.83
C 0.45 -2.05 0.31
H 1.74 -0.28 1.76
C -0.75 0.36 -0.46
C 1.75 -1.98 0.66
F 0.98 1.72 0.46
H 0.57 1.70 -1.50
N 2.35 -0.96 1.33
H -1.60 1.98 0.76
C -1.79 1.37 -0.12
H 1.38 0.25 -0.85
H -3.12 0.94 -1.70
H 0.10 -2.89 -0.28
H 3.19 -1.17 1.83
H -3.64 2.29 -0.55